# Interaction energies (computed, gas phase, molecules kept rigid in the shapes that they have in contact, zero with the same shapes far apart, from a machine-learned potential, ±0.1 kcal/mol)

## CC[C@@H](Cl)CO and C=O, H···O

distance (Å)  interaction energy (kcal/mol)
1.51          -1.6
1.71          -5.4
1.91          -6.2
2.11          -5.8
2.31          -5.0
2.61          -3.7
2.91          -2.7
3.41          -1.6
3.91          -0.9
4.91          -0.4
5.91          -0.2
7.91          -0.1

## CC(=O)[O-] and CP, O···P

distance (Å)  interaction energy (kcal/mol)
2.63          -6.1
2.83          -9.2
3.03          -10.0
3.23          -9.5
3.43          -8.6
3.73          -7.0
4.03          -5.6
4.53          -3.8
5.03          -2.6
6.03          -1.3
7.03          -0.7
9.03          -0.3

## NC/C=N/N and CC#N, C···N

distance (Å)  interaction energy (kcal/mol)
2.94          -2.9
3.14          -5.5
3.34          -6.1
3.54          -5.8
3.74          -5.1
4.04          -4.0
4.34          -3.0
4.84          -1.8
5.34          -1.1
6.34          -0.5
7.34          -0.2
9.34          -0.1

## C[C@@H](N)CCO and FC(F)F, N···H

distance (Å)  interaction energy (kcal/mol)
1.88          -2.9
2.08          -5.2
2.28          -5.7
2.48          -5.5
2.68          -4.8
2.98          -3.8
3.28          -2.9
3.78          -1.8
4.28          -1.2
5.28          -0.5
6.28          -0.3
8.28          -0.1

## CSC and C=CC=O, S···C

distance (Å)  interaction energy (kcal/mol)
2.88          -2.4
3.08          -4.3
3.28          -4.7
3.48          -4.4
3.68          -3.9
3.98          -3.0
4.28          -2.3
4.78          -1.4
5.28          -0.9
6.28          -0.4
7.28          -0.2
9.28          -0.1

## O/N=C/CF and COC=O, H···O

distance (Å)  interaction energy (kcal/mol)
1.51          -0.7
1.71          -5.1
1.91          -6.0
2.11          -5.5
2.31          -4.6
2.61          -3.3
2.91          -2.3
3.41          -1.2
3.91          -0.7
4.91          -0.2
5.91          -0.1
7.91          0.0